# Calculated tautomeric equilibria (isolated molecules, 298.15 K, machine-learned potential, ±1.9 kJ/mol)

tautomer A: tautomer B | ΔH (A to B) (kJ/mol) | ΔG (A to B) (kJ/mol) | B at equilibrium (%)
CSCC(=O)OCN(C)C: CSC=C(O)OCN(C)C | 101 | 103 | <1
C#CCC=CCOC(C)=O: C#CCC=CCOC(=C)O | 108 | 110 | <1
N#Cc1ccc(C(N)=O)s1: N#Cc1ccc(C(=N)O)s1 | 48 | 50 | <1
O=C1CCC(Br)CC1C1CC1: OC1=C(C2CC2)CC(Br)CC1 | 30 | 30 | <1
O=C1CCC(Br)CC1C1CC1: OC1=CCC(Br)CC1C1CC1 | 40 | 41 | <1
CC(O)=CS(C)(=O)=O: CC(=O)CS(C)(=O)=O | -15 | -17 | >99
CC(O)=CS(C)(=O)=O: C=C(O)CS(C)(=O)=O | 24 | 25 | <1
COCC1C=C(N)C1: COCC1CC(=N)C1 | -20 | -19 | >99